**Electron affinities of radicals (calculated, isolated molecules, 298.15 K, ±0.02 eV)**

radical	anion	electron affinity (eV)
O=C1CCC(Br)C[C]1O	O=C1CCC(Br)C[C-]1O	1.667
O=C1CCC(Br)C[C]1S	O=C1CCC(Br)C[C-]1S	1.992
O=C1[CH]CC(Br)CC1	O=C1[CH-]CC(Br)CC1	2.000
O=C(O)[C]1CCC(=O)C(c2ccccc2)C1	O=C(O)[C-]1CCC(=O)C(c2ccccc2)C1	2.036
O=C(O)C1C[CH]C(=O)C(c2ccccc2)C1	O=C(O)C1C[CH-]C(=O)C(c2ccccc2)C1	2.084
O=C(O)[C]1CCC(=O)C(CO)C1	O=C(O)[C-]1CCC(=O)C(CO)C1	2.114
O=C1CCC(Br)C[C]1Cc1ccccc1	O=C1CCC(Br)C[C-]1Cc1ccccc1	2.128
O=C1CCC(C(=O)O)C[C]1c1ccccc1	O=C1CCC(C(=O)O)C[C-]1c1ccccc1	2.204
O=C1CCC(C(=O)O)C[C]1CO	O=C1CCC(C(=O)O)C[C-]1CO	2.220
O=C1[CH]CC(Br)CC1Cc1ccccc1	O=C1[CH-]CC(Br)CC1Cc1ccccc1	2.231
O=C1CCC(Br)C[C]1Cl	O=C1CCC(Br)C[C-]1Cl	2.247
O=C(O)C1C[CH]C(=O)C(CO)C1	O=C(O)C1C[CH-]C(=O)C(CO)C1	2.332
O=C1CCC(Br)C[C]1CO	O=C1CCC(Br)C[C-]1CO	2.344
O=C1[CH]CC(Br)CC1Cl	O=C1[CH-]CC(Br)CC1Cl	2.358
O=C1[CH]CC(Br)CC1S	O=C1[CH-]CC(Br)CC1S	2.417
O=C1[CH]CC(Br)CC1O	O=C1[CH-]CC(Br)CC1O	2.427
O=C1[CH]CC(Br)CC1CO	O=C1[CH-]CC(Br)CC1CO	2.506
[O]CC1CCC(=O)C(C(=O)O)C1	O=C(O)C1CC(C[O-])CCC1=O	2.593
[O]CC1CC(C(=O)O)CCC1=O	O=C(O)C1CCC(=O)C(C[O-])C1	2.640
[O]CC1CC(Br)CCC1=O	O=C1CCC(Br)CC1C[O-]	2.712
[O]C1CC(Br)CCC1=O	O=C1CCC(Br)CC1[O-]	2.766
O=C1CCC(Br)CC1[S]	O=C1CCC(Br)CC1[S-]	2.885
[O]C1CCC(=O)C(C(=O)O)C1	O=C(O)C1CC([O-])CCC1=O	2.903
O=C(O)C1CC([S])CCC1=O	O=C(O)C1CC([S-])CCC1=O	2.921
O=C(O)[C]1CC(O)CCC1=O	O=C(O)[C-]1CC(O)CCC1=O	2.971
O=C(O)[C]1CC(CO)CCC1=O	O=C(O)[C-]1CC(CO)CCC1=O	3.044
O=C(O)[C]1CC(Cc2ccccc2)CCC1=O	O=C(O)[C-]1CC(Cc2ccccc2)CCC1=O	3.076
O=C(O)[C]1CC(S)CCC1=O	O=C(O)[C-]1CC(S)CCC1=O	3.248
[O]C(=O)C1CCC(=O)C(c2ccccc2)C1	O=C([O-])C1CCC(=O)C(c2ccccc2)C1	3.885
[O]C(=O)C1CCC(=O)C(CO)C1	O=C([O-])C1CCC(=O)C(CO)C1	3.894
[O]C(=O)C1CC(Cc2ccccc2)CCC1=O	O=C([O-])C1CC(Cc2ccccc2)CCC1=O	3.987
[O]C(=O)C1CC(CO)CCC1=O	O=C([O-])C1CC(CO)CCC1=O	4.013
[O]C(=O)C1CC(S)CCC1=O	O=C([O-])C1CC(S)CCC1=O	4.082
[O]C(=O)C1CC(O)CCC1=O	O=C([O-])C1CC(O)CCC1=O	4.264